Conformers of COC(=O)[C@H]1CNC[C@H](Oc2c[nH]cn2)C1, calculated (isolated molecules, atoms numbered as in the SMILES, hydrogens last, ±0.4 kJ/mol):

conformer: shape, energy above the lowest (kJ/mol)
1: C1-O2-C3-O4 1°; O2-C3-C5-C6 80°; C8-C9-O10-C11 172°; C9-O10-C11-C12 158°; C3 on C5 equatorial; O10 on C9 axial, 0.00
2: C1-O2-C3-O4 -4°; O2-C3-C5-C6 167°; C8-C9-O10-C11 162°; C9-O10-C11-C12 177°; C3 on C5 axial; O10 on C9 equatorial, 1.56
3: C1-O2-C3-O4 -1°; O2-C3-C5-C6 179°; C8-C9-O10-C11 77°; C9-O10-C11-C12 -172°; C3 on C5 axial; O10 on C9 equatorial, 2.39
4: C1-O2-C3-O4 0°; O2-C3-C5-C6 -71°; C8-C9-O10-C11 77°; C9-O10-C11-C12 -177°; C3 on C5 equatorial; O10 on C9 axial, 3.81
5: C1-O2-C3-O4 -1°; O2-C3-C5-C6 50°; C8-C9-O10-C11 160°; C9-O10-C11-C12 -2°; C3 on C5 axial; O10 on C9 equatorial, 6.85